# Geometry and vibrations of N#C/C=C/c1cccc([N+](=O)[O-])c1, C9H6N2O2, computed (isolated molecules, Å, at the energy minimum)

Harmonic vibrations (cm^-1): 32, 51, 82, 86, 170, 184, 254, 276, 390, 395, 419, 451, 483, 546, 553, 629, 687, 695, 746, 816, 838, 850, 924, 950, 958, 990, 1008, 1015, 1021, 1106, 1121, 1185, 1234, 1289, 1321, 1342, 1353, 1385, 1477, 1517, 1595, 1629, 1664, 1678, 2274, 3174, 3187, 3199, 3211, 3229, 3241
Zero-point energy: 84.2 kcal/mol
Entropy at 298.15 K (vibrations below 60 cm^-1 counted as 60): 443.4 J/(mol K)
Rotational constants (GHz): 1.639, 0.400, 0.321

19
C9H6N2O2
N 1.7305 1.4985 -2.0550
C -0.6072 0.7534 -2.2353
H -2.6258 0.0430 -2.2397
O 1.6283 1.9353 -3.1905
C 0.5995 -0.8924 2.5500
C -0.4601 -0.3176 0.3617
C -0.4431 -0.8965 1.7049
H 1.5870 0.4182 0.3287
C 0.5019 -1.4869 3.8435
H -1.3638 -1.3654 2.0302
H -0.6274 1.1723 -3.2284
O 2.7354 1.5705 -1.3641
C 0.6515 0.3178 -0.1989
C -1.7089 0.1235 -1.6749
C -1.6346 -0.4053 -0.3915
N 0.4325 -1.9630 4.8977
H 1.5508 -0.4448 2.3000
C 0.5517 0.8347 -1.4756
H -2.4982 -0.8957 0.0371